**Bonds broken and formed, computed (isolated molecules, 298.15 K, bond dissociation enthalpies in kcal/mol, from a machine-learned potential, ±0.4 kcal/mol)**

CCCCBr + hydrogen bromide (Br) → CCCC(Br)Br + hydrogen ([H][H]); broken C-H in CCCCBr 98.7, Br-H in hydrogen bromide (Br) 87.2; formed C-Br in CCCC(Br)Br 66.1, H-H in hydrogen ([H][H]) 104.1; ΔH 185.9 - 170.2 = 15.7 kcal/mol